Bond strengths of CCCc1nncs1 (computed, gas phase, 298.15 K, from a machine-learned potential, ±0.02 eV)

bond	radicals formed	bond dissociation enthalpy (eV)
C-C	[CH3] + [CH2]Cc1nncs1	3.914
C-C	[CH2]C + [CH2]c1nncs1	3.418
C-C	[CH2]CC + [c]1nncs1	4.650
C-H	[CH2]CCc1nncs1 + [H]	4.404
C-H	C[CH]Cc1nncs1 + [H]	4.296
C-H	CC[CH]c1nncs1 + [H]	3.840
C-H	CCCc1nn[c]s1 + [H]	4.914